# Reaction enthalpies from bond strengths (calculated, isolated molecules, 298.15 K, bond dissociation enthalpies in kJ/mol, ±1.8 kJ/mol)

ClCCCl + Cl (hydrogen chloride) → ClCC(Cl)Cl + [H][H] (hydrogen)
Broken: C-H in ClCCCl 407.4, Cl-H in Cl (hydrogen chloride) 431.1
Formed: C-Cl in ClCC(Cl)Cl 324.5, H-H in [H][H] (hydrogen) 435.4
ΔH = 838.5 - 759.9 = 78.6 kJ/mol

N#CC=CCO + O (water) → N#CC=C(O)CO + [H][H] (hydrogen)
Broken: C-H in N#CC=CCO 467.2, O-H in O (water) 496.4
Formed: C-O in N#CC=C(O)CO 483.0, H-H in [H][H] (hydrogen) 435.4
ΔH = 963.6 - 918.4 = 45.2 kJ/mol

CNCC1CC1 + CCl (chloromethane) → CNC (dimethylamine) + ClCC1CC1 (chloromethylcyclopropane)
Broken: N-C in CNCC1CC1 335.1, C-Cl in CCl (chloromethane) 349.7
Formed: N-C in CNC (dimethylamine) 339.8, C-Cl in ClCC1CC1 (chloromethylcyclopropane) 344.1
ΔH = 684.8 - 683.9 = 0.9 kJ/mol